## Acidities of O=C(O)N1CCC(S)CC1=O, computed (gas phase, 298.15 K, from a machine-learned potential, ±0.5 kcal/mol)

{"ion_formed": "O=C(O)N1CCC([S-])CC1=O", "atom": "S", "deprotonation_enthalpy_kcal_per_mol": 334.7}
{"ion_formed": "O=C(O)N1CCC(S)[CH-]C1=O", "atom": "C", "deprotonation_enthalpy_kcal_per_mol": 338.8}
{"ion_formed": "O=C([O-])N1CCC(S)CC1=O", "atom": "O", "deprotonation_enthalpy_kcal_per_mol": 341.0}